Calculated tautomeric equilibria (isolated molecules, 298.15 K, machine-learned potential, ±0.4 kcal/mol)

tautomer A,tautomer B,ΔH (A to B) (kcal/mol),ΔG (A to B) (kcal/mol),B at equilibrium (%)
CSCC=CCC=O,CSCC=CC=CO,4.1,4.2,<1
CSCC=CC[N+](=O)[O-],CSCC=CC=[N+]([O-])O,6.2,6.2,<1
N#CCC=CC[N+](=O)[O-],N#CCC=CC=[N+]([O-])O,5.3,5.8,<1
NC(=O)CC=CCBr,N=C(O)CC=CCBr,11.8,12.1,<1
NC(=O)CC=CCBr,NC(O)=CC=CCBr,18.0,18.0,<1
NC(=O)CC=CCCO,NC(O)=CC=CCCO,19.8,20.0,<1
NC(=O)CC=CCCO,N=C(O)CC=CCCO,12.3,12.2,<1
NCCC=CCC=O,NCCC=CC=CO,4.5,3.9,<1
O=CCC=CCC1CC1,OC=CC=CCC1CC1,4.0,4.4,<1
O=CCC=CCC=O,O=CCC=CC=CO,3.8,4.9,<1
O=CCC=CCC=O,OC=CC=CC=CO,7.1,7.8,<1